Computed geometry (isolated molecules, Å, at the energy minimum)

51
C18H31NO
H 3.390 -1.433 0.868
C 0.121 -0.796 -0.676
C -1.323 1.605 -2.267
H -3.801 2.720 -1.487
H -0.870 0.370 0.840
H 0.232 3.157 -2.060
H 1.005 -0.500 -1.248
H 4.248 -0.802 3.241
H -3.852 3.964 -2.846
H -1.229 0.847 -3.051
C -2.167 2.708 -2.834
H 4.035 0.847 3.810
C -0.616 0.488 -0.214
H -1.762 3.184 -3.722
H -1.636 -3.092 -0.226
O 1.227 -2.763 0.097
H 1.578 0.580 3.756
H -0.133 2.542 0.221
C -0.679 -1.724 -1.595
C 2.791 -0.511 0.886
H 2.705 -0.170 -0.144
C 3.591 0.071 3.185
C -2.906 -1.344 -0.383
C -1.924 -2.356 -0.979
H 2.276 -0.732 4.706
C 2.210 -0.309 3.702
H -0.018 -2.517 -1.939
H 1.296 1.570 -0.103
H 2.941 1.471 1.683
C 0.608 -1.559 0.558
H -2.279 1.734 -0.376
H -3.048 -0.365 -2.289
H -2.605 -1.070 0.631
N 1.456 -0.768 1.420
C -3.012 -0.080 -1.234
C -3.332 3.151 -2.361
H -2.435 -2.913 -1.769
H 0.540 -1.543 3.116
H -0.969 -1.158 -2.481
C 0.261 1.732 -0.397
H 0.853 1.571 -2.482
H 2.134 -2.249 2.790
H 1.446 -3.297 0.864
C 0.104 2.090 -1.881
H -3.887 -1.814 -0.291
C 1.548 -1.311 2.769
H 4.495 0.717 1.328
C 3.499 0.533 1.735
H -0.271 -1.818 1.160
C -1.872 0.930 -0.999
H -3.963 0.413 -1.031

Structure: C=C[C@H]1CC[C@H]2[C@@H]1CCCC[C@@H]2[C@@H](O)N1CCCCC1

24
C8H13FO2
C -2.100 -0.148 -2.012
H -2.035 -0.323 -3.087
O 2.013 2.202 1.300
H -0.274 0.667 2.532
C -1.087 -0.666 0.246
H 0.902 -0.597 2.269
H -0.931 -1.582 0.822
C 0.115 0.257 0.443
H 0.310 0.223 -2.399
C 0.557 0.366 1.888
C -1.096 -0.987 -1.260
C 1.148 -0.355 -0.499
H -1.948 0.915 -1.813
H -0.130 1.259 0.079
O 2.196 1.273 3.328
C 0.335 -0.663 -1.759
C 1.651 1.377 2.097
H 0.759 -1.471 -2.350
H 2.864 1.968 3.385
H -2.029 -0.231 0.580
H -1.346 -2.034 -1.430
H 1.521 -1.284 -0.058
H 1.998 0.298 -0.685
F -3.394 -0.464 -1.615

Structure: O=C(O)C[C@H]1CC[C@H](CF)C1

21
C7H11NOS
H -0.977 -1.506 2.685
H 1.378 0.105 -2.524
H -2.218 -2.261 1.669
C -0.074 0.432 -0.868
S 2.710 -0.254 -0.537
H -2.435 -0.149 0.356
H 0.485 0.256 1.187
H 3.559 0.744 -0.815
N -0.025 1.900 -0.914
H -0.817 0.019 -1.554
H -0.654 2.610 -0.576
H -1.890 0.664 1.839
C -0.288 -1.703 0.618
C -0.252 -0.163 0.501
C -1.398 -1.548 1.682
C -1.665 -0.130 1.130
H 0.632 -2.209 0.898
H -0.680 -2.151 -0.297
C 1.355 0.455 -1.495
C 1.252 1.986 -1.383
O 2.000 2.900 -1.601

Structure: O=C1N[C@H](C2CCC2)[C@@H]1S

19
C8H8N2S
C -2.919 0.667 0.228
C 1.368 -2.009 0.933
C -0.479 0.859 -0.064
H -2.778 1.002 2.356
C 1.114 -1.687 -0.472
C 0.893 0.901 -0.613
H -3.975 0.534 0.065
H 0.039 -1.683 -0.647
N 1.590 -2.231 2.045
H 1.754 0.866 -2.481
N 1.067 0.336 -1.960
H 1.553 -2.462 -1.099
H 1.462 1.790 -0.371
S -1.829 0.569 -1.088
C -0.867 1.020 1.238
C 1.689 -0.337 -0.820
H -0.169 1.198 2.042
C -2.274 0.911 1.407
H 2.761 -0.246 -0.701

Structure: N#CC[C@H]1N[C@H]1c1cccs1